Geometry, calculated (isolated molecules, Å, at the energy minimum)

55
C18H31N5O
H -3.58 -0.78 -3.04
H -0.22 3.94 1.38
H -3.38 -0.05 -0.76
H 2.67 0.23 0.29
H 1.22 -3.82 0.94
N -1.14 2.57 0.13
H 0.32 1.10 -3.45
H 0.43 -2.22 -1.53
H 1.56 0.22 -1.05
H -0.24 -4.08 0.00
H -1.54 0.09 0.78
H -0.81 -0.69 -0.64
H 1.94 3.06 1.44
H -0.00 1.60 -1.37
C 0.44 -1.31 1.78
C -2.59 -0.47 -3.32
C -0.70 0.13 0.07
H 2.97 -1.61 -1.27
H -4.09 1.24 -1.73
N -2.01 1.30 -1.67
H -2.35 -1.71 -5.01
C 0.86 1.20 1.74
H -0.10 1.44 2.22
H -1.15 -2.13 0.80
C -3.28 1.00 -1.04
C -0.88 1.42 -0.74
H -3.39 1.61 -0.15
C 1.79 -0.28 -0.11
C -0.73 -0.45 -4.57
C 0.60 -0.06 0.86
H 0.38 4.00 -0.28
C 1.24 2.43 0.89
C -1.74 0.48 -2.78
H 2.62 0.23 2.60
H 0.57 1.22 4.42
C 0.64 -0.76 4.08
H 1.61 -3.51 -1.44
H -0.07 -0.74 -5.37
N 1.26 0.54 4.14
H 2.80 -2.14 0.38
N -0.28 -2.43 1.22
C 1.16 -2.69 -0.87
C 2.24 -1.70 -0.46
H 2.40 1.89 3.09
C -0.55 0.48 -3.57
C 0.46 -3.32 0.34
H 0.04 -0.90 4.98
H 1.43 -1.68 2.04
C 1.86 0.96 2.88
C 0.05 3.32 0.52
H 1.76 2.13 -0.01
O -0.23 -0.96 2.98
N -1.96 -1.01 -4.42
H 1.43 -1.52 4.05
H -1.75 3.19 -0.39
SMILES: CN(c1cc[nH]c1)[C@@H]1C[C@]23CCCCN[C@@H]2OCNC[C@H]3CCN1